## Conformers, computed (gas phase, atoms numbered as in the SMILES, hydrogens last, ±0.1 kcal/mol)

### CC(=O)NCS(=O)(=O)c1csnn1

conformer: shape | ΔE (kcal/mol)
- 1: C1-C2-N4-C5 170°; C2-N4-C5-S6 -94°; N4-C5-S6-O7 -55°; C5-S6-C9-C10 99° | 0.00
- 2: C1-C2-N4-C5 -173°; C2-N4-C5-S6 94°; N4-C5-S6-O7 40°; C5-S6-C9-C10 110° | 1.93
- 3: C1-C2-N4-C5 -167°; C2-N4-C5-S6 99°; N4-C5-S6-O7 -41°; C5-S6-C9-C10 133° | 2.44
- 4: C1-C2-N4-C5 176°; C2-N4-C5-S6 -107°; N4-C5-S6-O7 -60°; C5-S6-C9-C10 -125° | 3.67
- 5: C1-C2-N4-C5 18°; C2-N4-C5-S6 104°; N4-C5-S6-O7 -178°; C5-S6-C9-C10 115° | 4.03

### CC(=O)NCS(=O)(=O)c1nn(C)cc1NO

- 1: C1-C2-N4-C5 169°; C2-N4-C5-S6 -97°; N4-C5-S6-O7 -179°; C5-S6-C9-N10 66°; C13-C14-N15-O16 -48°; hydrogen bond N15-H···O8 2.09 Å | 0.00
- 2: C1-C2-N4-C5 -171°; C2-N4-C5-S6 98°; N4-C5-S6-O7 -178°; C5-S6-C9-N10 -79°; C13-C14-N15-O16 -29°; hydrogen bond N15-H···O8 2.24 Å | 0.65
- 3: C1-C2-N4-C5 -165°; C2-N4-C5-S6 94°; N4-C5-S6-O7 46°; C5-S6-C9-N10 84°; C13-C14-N15-O16 -129°; hydrogen bond O16-H···O8 2.06 Å | 1.99
- 4: C1-C2-N4-C5 168°; C2-N4-C5-S6 -104°; N4-C5-S6-O7 47°; C5-S6-C9-N10 49°; C13-C14-N15-O16 -32°; hydrogen bond N4-H···N10 2.27 Å; hydrogen bond N15-H···O8 2.17 Å | 2.99
- 5: C1-C2-N4-C5 -172°; C2-N4-C5-S6 100°; N4-C5-S6-O7 174°; C5-S6-C9-N10 44°; C13-C14-N15-O16 -32°; hydrogen bond N15-H···O8 2.17 Å | 3.75

### CC(=O)NCSC1CCC1

- 1: C1-C2-N4-C5 173°; C2-N4-C5-S6 -103°; N4-C5-S6-C7 68°; C5-S6-C7-C8 71° | 0.00
- 2: C1-C2-N4-C5 176°; C2-N4-C5-S6 -102°; N4-C5-S6-C7 67°; C5-S6-C7-C8 171° | 0.16
- 3: C1-C2-N4-C5 -174°; C2-N4-C5-S6 103°; N4-C5-S6-C7 -69°; C5-S6-C7-C8 -71° | 0.19
- 4: C1-C2-N4-C5 173°; C2-N4-C5-S6 -101°; N4-C5-S6-C7 67°; C5-S6-C7-C8 -85° | 0.26
- 5: C1-C2-N4-C5 175°; C2-N4-C5-S6 -110°; N4-C5-S6-C7 77°; C5-S6-C7-C8 -69° | 0.77

### CC(=O)NCSc1cc([Si](C)(C)C)on1

- 1: C1-C2-N4-C5 171°; C2-N4-C5-S6 -87°; N4-C5-S6-C7 -67°; C5-S6-C7-C8 -174°; C8-C9-Si10-C11 119° | 0.00
- 2: C1-C2-N4-C5 -174°; C2-N4-C5-S6 88°; N4-C5-S6-C7 68°; C5-S6-C7-C8 171°; C8-C9-Si10-C11 1° | 0.04
- 3: C1-C2-N4-C5 175°; C2-N4-C5-S6 -89°; N4-C5-S6-C7 -68°; C5-S6-C7-C8 -174°; C8-C9-Si10-C11 111° | 0.09
- 4: C1-C2-N4-C5 171°; C2-N4-C5-S6 -86°; N4-C5-S6-C7 -68°; C5-S6-C7-C8 -173°; C8-C9-Si10-C11 -119° | 0.17

### CC(=O)NCSc1cccc([Si](C)(C)C)c1C(C)C

- 1: C1-C2-N4-C5 -169°; C2-N4-C5-S6 98°; N4-C5-S6-C7 -51°; C5-S6-C7-C8 89°; C10-C11-Si12-C13 115° | 0.00
- 2: C1-C2-N4-C5 174°; C2-N4-C5-S6 -88°; N4-C5-S6-C7 -61°; C5-S6-C7-C8 -61°; C10-C11-Si12-C13 119° | 0.17
- 3: C1-C2-N4-C5 -163°; C2-N4-C5-S6 108°; N4-C5-S6-C7 -53°; C5-S6-C7-C8 -61°; C10-C11-Si12-C13 119° | 0.17
- 4: C1-C2-N4-C5 -168°; C2-N4-C5-S6 120°; N4-C5-S6-C7 -55°; C5-S6-C7-C8 -34°; C10-C11-Si12-C13 -117° | 0.56
- 5: C1-C2-N4-C5 15°; C2-N4-C5-S6 80°; N4-C5-S6-C7 59°; C5-S6-C7-C8 61°; C10-C11-Si12-C13 -121° | 2.21

### CC(=O)NCSc1cnncn1

- 1: C1-C2-N4-C5 -174°; C2-N4-C5-S6 83°; N4-C5-S6-C7 71°; C5-S6-C7-C8 175° | 0.00
- 2: C1-C2-N4-C5 171°; C2-N4-C5-S6 -80°; N4-C5-S6-C7 -71°; C5-S6-C7-C8 -176° | 0.04
- 3: C1-C2-N4-C5 173°; C2-N4-C5-S6 -84°; N4-C5-S6-C7 -71°; C5-S6-C7-C8 -175° | 0.14
- 4: C1-C2-N4-C5 -15°; C2-N4-C5-S6 -76°; N4-C5-S6-C7 -68°; C5-S6-C7-C8 180° | 3.32
- 5: C1-C2-N4-C5 -176°; C2-N4-C5-S6 133°; N4-C5-S6-C7 -73°; C5-S6-C7-C8 175° | 3.95